Computed reaction enthalpies from bond strengths (gas phase, 298.15 K, bond dissociation enthalpies in kcal/mol, ±0.4 kcal/mol):

methyl vinyl ether, C=COC + chloromethane, CCl → methane, C + C=COCCl; broken H-C in methyl vinyl ether, C=COC 98.5, C-Cl in chloromethane, CCl 83.6; formed H-C in methane, C 104.7, C-Cl in C=COCCl 82.7; ΔH 182.1 - 187.4 = -5.3 kcal/mol